Calculated reaction energies (isolated molecules, 298.15 K, ±0.02 eV)

| reaction | type | ΔH (eV) |
| --- | --- | --- |
| NC(O)CCCl + methane (C) ⇌ CC(N)O + chloroethane (CCCl) | exchange of groups with methane | 0.133 |